Tautomeric equilibria (calculated, isolated molecules, 298.15 K, from a machine-learned potential, ±1.6 kJ/mol)

| tautomer A | tautomer B | ΔH (A to B) (kJ/mol) | ΔG (A to B) (kJ/mol) | B at equilibrium (%) |
| --- | --- | --- | --- | --- |
| NCOC(O)=NCF | NCOC(=O)NCF | -82.0 | -81.2 | >99 |
| NCOC(O)=NCO | NCOC(=O)NCO | -79.4 | -81.7 | >99 |
| NCOC(O)=NCS | NCOC(=O)NCS | -78.8 | -81.2 | >99 |
| NCOC(O)=NC[N+](=O)[O-] | NCOC(=O)NC[N+](=O)[O-] | -77.3 | -80.9 | >99 |
| NCOC(O)=NC=[N+]([O-])O | NCOC(=O)NC[N+](=O)[O-] | -88.1 | -93.5 | >99 |
| NCOC(=O)NC=[N+]([O-])O | NCOC(=O)NC[N+](=O)[O-] | -44.6 | -42.7 | >99 |
| OC(=NCBr)OCBr | O=C(NCBr)OCBr | -78.1 | -79.4 | >99 |
| OC(=NCBr)OCC1CC1 | O=C(NCBr)OCC1CC1 | -75.8 | -76.0 | >99 |
| OCCOC(O)=NCBr | O=C(NCBr)OCCO | -78.4 | -77.9 | >99 |
| OC(=NCBr)OCCl | O=C(NCBr)OCCl | -73.1 | -73.8 | >99 |